Distorted molecules, calculated positions (Å) and forces (eV/Å, ±0.009). Atoms in the order of the SMILES, hydrogens last

**Nc1ccc(P(=O)(O)O)cc1**

Energy above the relaxed shape: 7.482 eV

19
positions, forces
N 2.588 -1.730 1.470 -2.233 -4.996 3.552
C 1.359 -1.119 1.087 8.966 7.880 1.787
C 0.350 -1.584 0.508 -6.557 -7.624 -3.475
C -0.633 -0.865 -0.169 -2.421 -8.170 -2.455
C -0.398 0.349 -0.477 -8.111 0.635 -5.451
P -1.612 1.294 -1.297 0.975 10.516 4.782
O -1.296 2.852 -1.252 -0.641 -5.125 -0.229
O -1.757 0.873 -2.686 -3.795 -4.319 -1.021
O -2.956 1.089 -0.449 4.945 -3.784 0.979
C 0.405 0.896 0.270 13.564 12.457 5.971
C 1.566 0.381 0.854 -3.416 -4.339 2.000
H 2.068 -2.746 1.865 2.806 2.957 -1.197
H 3.134 -1.381 2.359 -2.007 -0.313 -2.281
H 0.207 -2.723 0.263 0.488 1.836 1.289
H -1.438 -1.476 -0.832 1.802 1.222 2.010
H -1.335 1.082 -3.438 2.340 1.479 -3.485
H -3.694 1.471 -0.747 -4.198 2.505 -1.932
H 0.782 2.193 0.199 -2.263 -3.498 -0.203
H 2.310 0.817 1.514 -0.241 0.682 -0.642

**C=C/C=C\CC1CC1**

Energy above the relaxed shape: 0.171 eV

20
positions, forces
C -2.224 0.415 -3.170 0.328 -0.548 0.876
C -1.639 0.417 -1.943 -0.459 -0.537 -1.146
C -1.315 -0.831 -1.235 0.637 2.265 0.659
C -0.655 -0.897 -0.067 -0.725 -0.295 0.040
C -0.191 0.253 0.756 0.361 -0.635 0.699
C 1.309 0.216 0.892 0.113 -0.163 -0.015
C 1.984 0.774 2.098 1.698 1.406 -0.526
C 1.964 -0.688 1.910 0.252 -1.095 -0.271
H -2.506 -0.512 -3.662 0.112 0.044 0.146
H -2.444 1.309 -3.713 -0.030 0.425 -0.033
H -1.397 1.378 -1.517 0.112 -0.015 0.220
H -1.576 -1.711 -1.717 -0.547 -1.550 -0.845
H -0.513 -1.888 0.367 0.204 0.222 -0.104
H -0.503 1.203 0.380 -0.209 0.551 -0.443
H -0.623 0.182 1.762 0.013 -0.094 -0.047
H 1.836 0.310 -0.046 0.085 0.054 -0.036
H 2.947 1.315 1.925 -0.989 -0.574 0.259
H 1.379 1.210 2.858 -0.359 0.157 0.422
H 1.289 -1.236 2.561 0.159 -0.078 -0.128
H 2.892 -1.221 1.628 -0.757 0.460 0.274

**Cc1ccc(/C(Cc2ccc(Cl)cc2)=N\O)cc1**

Energy above the relaxed shape: 2.951 eV

32
positions, forces
C -0.538 1.120 4.321 -4.241 1.422 0.195
C -0.582 1.099 2.863 1.845 0.979 -3.901
C -1.753 0.848 2.077 -1.060 -1.181 4.887
C -1.777 0.798 0.770 0.666 0.458 -6.819
C -0.599 1.170 -0.081 -1.974 0.257 2.456
C -0.636 1.211 -1.549 -2.431 -7.789 4.382
C -1.041 -0.262 -2.157 1.553 4.160 -1.969
C 0.044 -1.247 -1.838 -0.247 2.527 -3.290
C 1.223 -1.119 -2.625 1.247 -4.726 3.750
C 2.272 -2.130 -2.331 -1.555 4.775 -3.128
C 1.972 -3.034 -1.406 3.307 -2.935 0.648
Cl 3.252 -4.236 -1.049 -0.351 0.347 -0.093
C 0.848 -3.166 -0.725 -4.185 -0.029 2.814
C -0.195 -2.218 -0.950 0.496 -2.349 1.750
N -0.285 2.087 -2.269 1.502 4.724 -5.008
O 0.003 3.294 -1.639 -0.867 -2.343 3.720
C 0.515 1.534 0.613 -0.864 -1.003 4.011
C 0.584 1.452 2.088 -6.570 -1.575 -3.247
H -1.404 0.494 4.692 1.061 0.646 -0.004
H -0.731 2.190 4.650 0.344 -1.283 -0.037
H 0.352 0.773 4.664 2.465 -0.891 1.248
H -2.678 0.509 2.649 1.170 0.648 -0.776
H -2.673 0.549 0.108 0.926 0.245 1.581
H -1.998 -0.470 -1.784 -1.218 -0.638 0.689
H -1.166 0.027 -3.270 0.349 -1.044 1.525
H 1.357 -0.350 -3.284 0.306 1.720 -1.621
H 3.225 -2.073 -2.863 -0.413 -0.246 0.356
H 0.702 -3.923 0.088 0.365 0.672 -1.134
H -1.166 -2.258 -0.414 0.917 -0.091 -0.361
H 0.236 3.813 -2.325 1.147 2.636 -3.455
H 1.408 1.766 0.174 1.960 0.758 -1.429
H 1.413 1.690 2.544 4.353 1.146 2.257

**N#C[C@H]1CCC=C1Br**

Energy above the relaxed shape: 0.178 eV

14
positions, forces
N -2.697 0.669 1.410 2.394 -0.066 -0.367
C -1.536 0.600 1.215 -3.465 -0.020 0.385
C -0.139 0.430 0.951 2.080 0.761 -0.158
C 0.295 -0.993 0.564 -1.304 -0.942 0.015
C 0.330 -1.030 -0.991 -0.965 0.840 0.358
C 0.529 0.436 -1.344 0.100 -1.552 0.541
C 0.307 1.203 -0.309 -0.696 0.389 1.639
Br 0.348 3.061 -0.256 0.025 0.311 -0.054
H 0.411 0.803 1.844 -0.301 -0.263 -0.568
H 1.280 -1.190 0.963 0.240 0.058 0.036
H -0.409 -1.738 1.008 0.618 0.454 -0.431
H 1.093 -1.684 -1.350 0.561 -0.323 -0.301
H -0.628 -1.349 -1.442 0.331 -0.063 0.341
H 0.788 0.795 -2.286 0.382 0.417 -1.434

**COC/C=C/[N+](=O)[O-]**

Energy above the relaxed shape: 0.544 eV

15
positions, forces
C -0.138 -0.372 -2.590 -0.005 0.003 -0.022
O -0.301 -0.358 -1.188 0.025 0.008 -0.004
C 0.666 0.444 -0.566 -0.121 -0.043 0.000
C 0.465 0.446 0.907 0.196 0.150 0.140
C -0.504 -0.231 1.506 -0.885 -0.799 -1.258
N -0.719 -0.247 2.890 6.231 5.123 2.990
O -1.560 -0.838 3.427 -3.346 -2.497 0.771
O 0.143 0.496 3.605 -2.157 -1.905 -2.190
H -0.915 -1.012 -2.996 0.000 0.001 0.000
H 0.841 -0.771 -2.868 0.001 0.003 0.003
H -0.244 0.634 -3.007 0.004 -0.008 0.004
H 0.610 1.478 -0.936 0.004 -0.007 0.020
H 1.677 0.082 -0.791 0.019 -0.008 0.012
H 1.147 1.029 1.511 -0.035 -0.022 -0.001
H -1.246 -0.847 1.032 0.070 0.001 -0.462

**C=C(C)[C@H](C=O)c1ccccc1**

Energy above the relaxed shape: 2.113 eV

24
positions, forces
C -0.392 1.917 -1.113 2.826 -1.231 -0.390
C 0.800 1.284 -0.996 -0.672 2.728 -1.277
C 1.989 1.923 -1.632 0.418 0.479 -0.852
C 1.097 0.085 -0.226 -2.432 -1.821 2.496
C 1.607 -1.067 -1.046 0.720 0.416 1.951
O 1.678 -1.104 -2.220 -0.317 0.118 -2.840
C -0.161 -0.491 0.647 1.368 -0.944 -9.573
C -1.161 -1.246 -0.077 6.521 2.860 -2.777
C -2.144 -1.727 0.532 -7.255 -3.887 3.539
C -2.311 -1.473 1.916 -2.335 -0.921 2.185
C -1.375 -0.781 2.625 -0.510 1.267 1.404
C -0.334 -0.242 1.858 2.204 2.571 8.470
H -1.181 1.425 -0.748 -3.100 -1.586 1.717
H -0.659 2.720 -1.735 0.522 1.146 -0.655
H 2.450 1.271 -2.393 -0.106 0.124 0.424
H 2.732 2.138 -0.857 0.078 0.126 -0.252
H 1.700 2.859 -2.166 0.272 -0.622 0.601
H 1.801 0.266 0.590 0.454 0.185 -0.305
H 2.042 -1.887 -0.496 -0.003 -0.644 0.865
H -0.965 -1.420 -1.101 -0.013 -0.186 -0.967
H -2.933 -2.416 0.092 1.171 1.158 0.202
H -3.249 -1.829 2.494 1.677 0.378 -1.292
H -1.446 -0.462 3.731 -0.124 -0.917 -1.990
H 0.485 0.355 2.402 -1.365 -0.798 -0.685

**CC(C)CC(=O)/C=C(/O)CO**

Energy above the relaxed shape: 7.200 eV

25
positions, forces
C 1.471 0.626 3.160 2.423 4.676 2.232
C 1.086 0.980 1.805 -2.165 -0.689 -0.432
C 2.221 1.153 0.992 5.480 5.479 -2.278
C 0.324 -0.147 1.209 1.219 -5.803 3.814
C -0.183 -0.218 -0.082 -4.068 4.430 -8.063
O -0.447 1.030 -0.798 1.603 -5.994 3.732
C -0.679 -1.514 -0.764 -3.141 15.534 -7.853
C -1.644 -1.214 -1.982 7.478 -5.655 7.463
O -1.875 -2.411 -2.509 -1.673 0.806 -1.278
C -1.726 -0.046 -2.767 -0.740 3.723 1.854
O -2.370 -0.319 -3.924 -5.628 0.508 -1.699
H 0.741 0.571 3.830 -4.047 -0.957 2.178
H 1.983 1.514 3.868 -0.209 -1.936 -2.569
H 1.997 -0.243 3.229 1.883 -2.204 0.067
H 0.457 1.821 1.731 -0.758 1.239 0.241
H 2.996 0.448 1.113 0.515 -1.443 -0.044
H 2.865 2.133 1.353 -1.548 -1.927 -0.392
H 2.159 1.463 -0.083 -0.735 -0.904 0.841
H 1.034 -1.218 1.308 -1.357 2.695 -0.300
H -0.500 -0.591 1.863 0.612 0.992 -0.428
H -0.588 -2.229 -0.234 0.611 -9.960 5.823
H -2.242 -2.078 -3.335 -0.610 -1.075 -1.237
H -2.385 0.635 -2.113 1.516 -0.133 -0.851
H -0.792 0.435 -3.040 0.247 0.002 0.799
H -3.348 0.014 -3.695 3.093 -1.408 -1.621

**COC(=N)COC(F)(F)F**

Energy above the relaxed shape: 5.372 eV

16
positions, forces
C 0.221 0.268 3.022 6.983 7.936 -0.971
O 0.699 0.055 1.643 1.197 0.292 1.036
C -0.228 0.269 0.593 3.540 -1.006 7.951
N -1.337 0.529 1.027 -4.404 0.412 -2.790
C 0.527 -0.131 -0.480 -3.964 -6.750 -4.856
O -0.585 0.064 -1.654 5.274 -3.334 0.353
C 0.049 -0.543 -2.787 -6.467 5.585 -2.004
F 0.310 -1.788 -2.937 0.346 0.176 0.800
F -1.186 -0.213 -3.711 3.146 -1.546 1.318
F 0.976 0.289 -3.241 0.341 -1.526 0.292
H 1.150 0.236 3.824 -2.406 -0.733 -2.442
H -0.016 1.521 3.052 0.049 -3.603 0.178
H -0.562 -0.274 3.143 -4.890 -3.356 1.472
H -1.888 0.411 0.151 -0.766 0.756 0.789
H 1.399 0.285 -0.639 3.855 2.931 -1.095
H 0.933 -1.428 -0.428 -1.833 3.765 -0.032